Calculated bond dissociation enthalpy by substituent (isolated molecules, 298.15 K, from a machine-learned potential, ±0.6 kcal/mol)

substituent: molecule | product | bond dissociation enthalpy (kcal/mol)
acetyl: CC(=O)c1ccc(C(=O)OO)cc1 | CC(=O)c1[c]cc(C(=O)OO)cc1 + [H] | 112.4
phenyl: O=C(OO)c1ccc(-c2ccccc2)cc1 | O=C(OO)c1c[c]c(-c2ccccc2)cc1 + [H] | 113.0
H: peroxycarboxybenzene (O=C(OO)c1ccccc1) | O=C(OO)c1c[c]ccc1 + [H] | 113.3
acetamido: CC(=O)Nc1ccc(C(=O)OO)cc1 | CC(=O)Nc1[c]cc(C(=O)OO)cc1 + [H] | 113.5
amino: Nc1ccc(C(=O)OO)cc1 | Nc1[c]cc(C(=O)OO)cc1 + [H] | 113.8
methoxycarbonyl: COC(=O)c1ccc(C(=O)OO)cc1 | COC(=O)c1[c]cc(C(=O)OO)cc1 + [H] | 114.3
methylsulfonyl: CS(=O)(=O)c1ccc(C(=O)OO)cc1 | CS(=O)(=O)c1[c]cc(C(=O)OO)cc1 + [H] | 114.9

isopropenyl: C=C(C)CC(N)(C#N)N(C)C | C=C(C)[CH]C(N)(C#N)N(C)C + [H] | 88.9
4-(trifluoromethyl)phenyl: CN(C)C(N)(C#N)Cc1ccc(C(F)(F)F)cc1 | CN(C)C(N)(C#N)[CH]c1ccc(C(F)(F)F)cc1 + [H] | 90.2
amino: CN(C)C(N)(C#N)CN | CN(C)C(N)(C#N)[CH]N + [H] | 91.6
methylthio: CSCC(N)(C#N)N(C)C | CS[CH]C(N)(C#N)N(C)C + [H] | 93.3
cyano: CN(C)C(N)(C#N)CC#N | CN(C)C(N)(C#N)[CH]C#N + [H] | 94.1
acetamido: CC(=O)NCC(N)(C#N)N(C)C | CC(=O)N[CH]C(N)(C#N)N(C)C + [H] | 94.2
H: CN(C)C(C)(N)C#N | [CH2]C(N)(C#N)N(C)C + [H] | 101.9

H: CC#CCCC | [CH2]C#CC + [CH2]C | 77.6
benzyl: CC#CCCCCc1ccccc1 | [CH2]C#CC + [CH2]CCc1ccccc1 | 78.1
2-oxopropyl: CC#CCCCCC(C)=O | [CH2]C#CC + [CH2]CCC(C)=O | 78.3
chloro: CC#CCCCCl | [CH2]C#CC + [CH2]CCl | 78.5
hydroxy: CC#CCCCO | [CH2]C#CC + [CH2]CO | 79.0
4-cyanophenyl: CC#CCCCc1ccc(C#N)cc1 | [CH2]C#CC + [CH2]Cc1ccc(C#N)cc1 | 79.6
phenoxy: CC#CCCCOc1ccccc1 | [CH2]C#CC + [CH2]COc1ccccc1 | 79.7
nitro: CC#CCCC[N+](=O)[O-] | [CH2]C#CC + [CH2]C[N+](=O)[O-] | 80.0